Heats of reaction (computed, gas phase, 298.15 K, from a machine-learned potential, ±0.5 kcal/mol)

reaction: type | ΔH (kcal/mol) | Gibbs energy of reaction (kcal/mol)
CC(N)CCS(C)(=O)=O + C (methane) ⇌ CC (ethane) + CS(=O)(=O)CCCN: exchange of groups with methane | 6.1 | 5.0
CC(N)CCS(C)(=O)=O + ClCl (chlorine) ⇌ CC(N)CC(Cl)S(C)(=O)=O + Cl (hydrogen chloride): chlorination of a saturated carbon | -27.0 | -26.9
CC(N)CCS(C)(=O)=O + ClCl (chlorine) ⇌ CC(N)C(Cl)CS(C)(=O)=O + Cl (hydrogen chloride): chlorination of a saturated carbon | -29.1 | -28.6
CC(N)CC[N+](=O)[O-] + C (methane) ⇌ CCC(C)N + C[N+](=O)[O-] (nitromethane): exchange of groups with methane | 6.3 | 3.3
CC(N)CC[N+](=O)[O-] + 3 [H][H] (hydrogen) ⇌ CC(N)CCN + 2 O (water): reduction of the nitro group with hydrogen | -101.2 | -97.8
CC(N)CC[N+](=O)[O-] + ClCl (chlorine) ⇌ CC(N)C(Cl)C[N+](=O)[O-] + Cl (hydrogen chloride): chlorination of a saturated carbon | -28.7 | -28.3
CC(N)CC[N+](=O)[O-] + C (methane) ⇌ CCC[N+](=O)[O-] + CCN (ethylamine): exchange of groups with methane | 6.9 | 4.2
CC(O)CCCN ⇌ C=CCCCN + O (water): loss of water | 15.3 | 3.2
CC(O)CCCN ⇌ CC(=O)CCCN + [H][H] (hydrogen): loss of hydrogen from the alcohol | 14.8 | 5.3
CC(O)CCCN ⇌ CC=CCCN + O (water): loss of water | 12.3 | 0.0
CC(O)CCCN + ClCl (chlorine) ⇌ CC(O)CC(Cl)CN + Cl (hydrogen chloride): chlorination of a saturated carbon | -29.3 | -28.6
CC(O)CCCl + ClCl (chlorine) ⇌ CC(O)C(Cl)CCl + Cl (hydrogen chloride): chlorination of a saturated carbon | -30.4 | -29.4
CC(O)CCCl + C (methane) ⇌ CC(C)O (2-propanol) + CCCl (chloroethane): exchange of groups with methane | 3.3 | 1.3
CC(O)CCCl + O (water) ⇌ CC(O)CCO + Cl (hydrogen chloride): exchange of chlorine for hydroxyl | 5.4 | 6.4
CC(O)CCCl ⇌ C=CCCCl + O (water): loss of water | 13.4 | 2.1